Bonds broken and formed, computed (isolated molecules, 298.15 K, bond dissociation enthalpies in kcal/mol, from a machine-learned potential, ±0.6 kcal/mol):

CC(=O)OCOC(=O)NCC(=O)O + C → COCOC(=O)NCC(=O)O + CC=O; broken O-C in CC(=O)OCOC(=O)NCC(=O)O 96.5, C-H in C 104.7; formed O-C in COCOC(=O)NCC(=O)O 81.4, C-H in CC=O 89.1; ΔH 201.2 - 170.5 = 30.7 kcal/mol

CO[SiH2]c1ccc(N)cc1 + F → Nc1ccc(F)cc1 + CO[SiH3]; broken C-Si in CO[SiH2]c1ccc(N)cc1 103.8, F-H in F 136.3; formed C-F in Nc1ccc(F)cc1 126.4, Si-H in CO[SiH3] 92.7; ΔH 240.1 - 219.1 = 21.0 kcal/mol